Conformers, calculated (gas phase, atoms numbered as in the SMILES, hydrogens last, ±0.4 kJ/mol):

**C=CCC(=C)/C=C/CO**

conformer: shape | ΔE (kJ/mol)
1: C1-C2-C3-C4 117°; C2-C3-C4-C5 -8°; C3-C4-C6-C7 0°; C6-C7-C8-O9 -119°; C7-C8-O9-H21 54° | 0.00
2: C1-C2-C3-C4 -128°; C2-C3-C4-C5 -106°; C3-C4-C6-C7 2°; C6-C7-C8-O9 -120°; C7-C8-O9-H21 55° | 0.74
3: C1-C2-C3-C4 -8°; C2-C3-C4-C5 104°; C3-C4-C6-C7 1°; C6-C7-C8-O9 -120°; C7-C8-O9-H21 53° | 1.07
4: C1-C2-C3-C4 123°; C2-C3-C4-C5 -104°; C3-C4-C6-C7 3°; C6-C7-C8-O9 -120°; C7-C8-O9-H21 54° | 2.02
5: C1-C2-C3-C4 -127°; C2-C3-C4-C5 -105°; C3-C4-C6-C7 1°; C6-C7-C8-O9 -125°; C7-C8-O9-H21 -169° | 5.77

**C=CC[C@H](O)[C@H](O)CCN**

1: C1-C2-C3-C4 123°; C2-C3-C4-O5 -69°; C3-C4-O5-H17 -173°; C3-C4-C6-O7 179°; C4-C6-O7-H19 -157°; hydrogen bond O5-H···O7 2.19 Å; hydrogen bond O7-H···N10 1.89 Å | 0.00
2: C1-C2-C3-C4 -122°; C2-C3-C4-O5 -65°; C3-C4-O5-H17 -174°; C3-C4-C6-O7 178°; C4-C6-O7-H19 173°; hydrogen bond O5-H···O7 2.22 Å; hydrogen bond O7-H···N10 2.13 Å | 6.13
3: C1-C2-C3-C4 -123°; C2-C3-C4-O5 -59°; C3-C4-O5-H17 -79°; C3-C4-C6-O7 60°; C4-C6-O7-H19 165°; hydrogen bond O5-H···O7 2.25 Å; hydrogen bond O7-H···N10 2.19 Å | 11.47
4: C1-C2-C3-C4 -121°; C2-C3-C4-O5 -67°; C3-C4-O5-H17 -171°; C3-C4-C6-O7 178°; C4-C6-O7-H19 77°; hydrogen bond O5-H···O7 2.27 Å | 15.36
5: C1-C2-C3-C4 -125°; C2-C3-C4-O5 -178°; C3-C4-O5-H17 -167°; C3-C4-C6-O7 177°; C4-C6-O7-H19 68°; hydrogen bond O5-H···O7 2.25 Å | 18.06

**C=CC[C@H](O)[C@@H](O)CCN**

1: C1-C2-C3-C4 123°; C2-C3-C4-O5 -60°; C3-C4-O5-H17 -75°; C3-C4-C6-O7 67°; C4-C6-O7-H19 157°; hydrogen bond O5-H···O7 2.21 Å; hydrogen bond O7-H···N10 1.90 Å | 0.00
2: C1-C2-C3-C4 122°; C2-C3-C4-O5 64°; C3-C4-O5-H17 -173°; C3-C4-C6-O7 88°; C4-C6-O7-H19 7°; hydrogen bond O5-H···N10 1.86 Å; hydrogen bond O7-H···O5 2.04 Å | 10.48
3: C1-C2-C3-C4 -135°; C2-C3-C4-O5 -180°; C3-C4-O5-H17 173°; C3-C4-C6-O7 -79°; C4-C6-O7-H19 165°; hydrogen bond O7-H···N10 1.95 Å | 13.20
4: C1-C2-C3-C4 -114°; C2-C3-C4-O5 -170°; C3-C4-O5-H17 167°; C3-C4-C6-O7 64°; C4-C6-O7-H19 43°; hydrogen bond O7-H···O5 2.22 Å; hydrogen bond N10-H···O7 2.22 Å | 15.74
5: C1-C2-C3-C4 -17°; C2-C3-C4-O5 -63°; C3-C4-O5-H17 51°; C3-C4-C6-O7 174°; C4-C6-O7-H19 -45°; hydrogen bond O7-H···O5 2.12 Å | 16.20